# Vibrations (computed, isolated molecules, harmonic)

## C=C[C@@H]1C(=O)OC[C@@H]1[SiH3], C6H10O2Si

Harmonic vibrations (cm^-1): 69, 80, 122, 170, 185, 194, 243, 336, 434, 476, 514, 599, 642, 685, 732, 737, 818, 875, 924, 942, 953, 961, 970, 977, 1017, 1047, 1060, 1085, 1110, 1185, 1236, 1244, 1276, 1305, 1337, 1347, 1405, 1462, 1525, 1688, 1847, 2253, 2258, 2263, 3029, 3053, 3091, 3136, 3144, 3153, 3243
Zero-point energy: 92.1 kcal/mol
Entropy at 298.15 K (vibrations below 60 cm^-1 counted as 60): 405.1 J/(mol K)
Rotational constants (GHz): 2.184, 1.092, 0.871

## C=C[C@@H]1C(=O)OC[C@H]1[SiH3], C6H10O2Si

Harmonic vibrations (cm^-1): 69, 102, 117, 146, 173, 218, 237, 324, 413, 487, 559, 598, 622, 655, 672, 726, 828, 900, 937, 942, 948, 962, 964, 998, 1025, 1044, 1065, 1073, 1146, 1194, 1207, 1247, 1283, 1302, 1327, 1365, 1408, 1461, 1528, 1696, 1846, 2248, 2252, 2272, 2989, 3036, 3047, 3138, 3156, 3177, 3244
Zero-point energy: 92.0 kcal/mol
Entropy at 298.15 K (vibrations below 60 cm^-1 counted as 60): 405.7 J/(mol K)
Rotational constants (GHz): 1.830, 1.205, 0.789

## CP(C)[C@@H](O)/C=C\C(=O)S, C6H11O2PS

Harmonic vibrations (cm^-1): 32, 60, 75, 145, 183, 205, 211, 216, 224, 257, 267, 355, 371, 396, 430, 500, 590, 638, 672, 692, 716, 735, 790, 833, 849, 885, 896, 918, 935, 972, 1006, 1073, 1138, 1191, 1273, 1312, 1324, 1340, 1444, 1462, 1468, 1478, 1478, 1483, 1654, 1713, 2714, 3031, 3032, 3035, 3122, 3126, 3127, 3132, 3150, 3175, 3610
Zero-point energy: 101.7 kcal/mol
Entropy at 298.15 K (vibrations below 60 cm^-1 counted as 60): 460.6 J/(mol K)
Rotational constants (GHz): 2.252, 0.469, 0.460

## C=C[C@@H](OC/C=C/CO)C1CCC1, C11H18O2

Harmonic vibrations (cm^-1): 16, 48, 63, 72, 75, 108, 115, 130, 191, 216, 250, 286, 311, 315, 355, 392, 446, 469, 551, 622, 698, 709, 779, 781, 813, 902, 918, 929, 942, 947, 962, 987, 988, 1000, 1020, 1026, 1045, 1047, 1064, 1131, 1140, 1158, 1176, 1177, 1208, 1211, 1255, 1260, 1262, 1270, 1275, 1283, 1297, 1309, 1321, 1330, 1356, 1369, 1387, 1424, 1435, 1464, 1483, 1490, 1512, 1516, 1519, 1691, 1728, 2966, 2973, 3007, 3019, 3063, 3066, 3068, 3072, 3094, 3117, 3128, 3138, 3139, 3142, 3154, 3185, 3233, 3836
Zero-point energy: 170.7 kcal/mol
Entropy at 298.15 K (vibrations below 60 cm^-1 counted as 60): 513.7 J/(mol K)
Rotational constants (GHz): 0.959, 0.411, 0.327

## C=C[C@@H](OC/C=C\CO)C1CCC1, C11H18O2

Harmonic vibrations (cm^-1): 15, 40, 58, 62, 88, 94, 122, 143, 201, 226, 289, 295, 328, 346, 393, 423, 449, 483, 548, 560, 640, 698, 782, 789, 816, 906, 919, 927, 937, 948, 963, 979, 994, 997, 1013, 1021, 1025, 1066, 1069, 1107, 1110, 1146, 1166, 1202, 1206, 1216, 1240, 1257, 1260, 1270, 1274, 1289, 1303, 1306, 1324, 1351, 1355, 1384, 1406, 1414, 1452, 1463, 1482, 1490, 1503, 1517, 1523, 1689, 1708, 2986, 3042, 3053, 3055, 3056, 3063, 3068, 3094, 3102, 3116, 3124, 3135, 3137, 3145, 3151, 3166, 3232, 3836
Zero-point energy: 171.0 kcal/mol
Entropy at 298.15 K (vibrations below 60 cm^-1 counted as 60): 508.9 J/(mol K)
Rotational constants (GHz): 1.259, 0.400, 0.370

## O=C1C[C@@H](Cl)CN1[N+](=O)[O-], C4H5ClN2O3

Harmonic vibrations (cm^-1): 57, 66, 88, 179, 230, 323, 339, 422, 470, 550, 599, 667, 686, 767, 777, 842, 910, 966, 1024, 1038, 1073, 1184, 1189, 1234, 1246, 1288, 1308, 1315, 1338, 1392, 1458, 1519, 1640, 1847, 3055, 3060, 3149, 3160, 3160
Zero-point energy: 65.2 kcal/mol
Entropy at 298.15 K (vibrations below 60 cm^-1 counted as 60): 397.9 J/(mol K)
Rotational constants (GHz): 1.928, 0.859, 0.701